# Reaction enthalpies from bond strengths (computed, isolated molecules, 298.15 K, bond dissociation enthalpies in kcal/mol, ±0.6 kcal/mol)

COC(Cc1ccc(N)cc1)=NCC(C)=O + S -> CC(=O)S + CN=C(Cc1ccc(N)cc1)OC; broken C-C in COC(Cc1ccc(N)cc1)=NCC(C)=O 74.4, S-H in S 90.9; formed C-S in CC(=O)S 74.1, C-H in CN=C(Cc1ccc(N)cc1)OC 89.4; ΔH 165.3 - 163.5 = 1.8 kcal/mol